## Computed conformers (gas phase, atoms numbered as in the SMILES, hydrogens last, ±0.4 kJ/mol)

### COC(=O)N1C[C@H](F)[C@@H]1N

conformer: shape, relative energy (kJ/mol)
- 1: C1-O2-C3-O4 -2°; O2-C3-N5-C6 30°; C7-C9-N10-H18 -174°, 0.00
- 2: C1-O2-C3-O4 3°; O2-C3-N5-C6 -156°; C7-C9-N10-H18 -30°, 9.51
- 3: C1-O2-C3-O4 -2°; O2-C3-N5-C6 33°; C7-C9-N10-H18 98°, 11.34

### COC(=O)c1ccc2nc(OC)[nH]c2c1

- 1: C1-O2-C3-O4 0°; O2-C3-C5-C6 0°; N9-C10-O11-C12 1°, 0.00
- 2: C1-O2-C3-O4 0°; O2-C3-C5-C6 -180°; N9-C10-O11-C12 0°, 1.06

### O=S(=O)(c1cccnc1)[C@H]1CCC[C@@H](CCO)C1

- 1: O1-S2-C4-C5 -30°; O1-S2-C10-C11 176°; C13-C14-C15-C16 -178°; C14-C15-C16-O17 56°; C15-C16-O17-H35 -180°; S2 on C10 equatorial; C15 on C14 equatorial, 0.00
- 2: O1-S2-C4-C5 -146°; O1-S2-C10-C11 60°; C13-C14-C15-C16 -177°; C14-C15-C16-O17 55°; C15-C16-O17-H35 64°; S2 on C10 equatorial; C15 on C14 equatorial, 1.61
- 3: O1-S2-C4-C5 154°; O1-S2-C10-C11 52°; C13-C14-C15-C16 -173°; C14-C15-C16-O17 176°; C15-C16-O17-H35 180°; S2 on C10 equatorial; C15 on C14 equatorial, 3.42
- 4: O1-S2-C4-C5 155°; O1-S2-C10-C11 51°; C13-C14-C15-C16 -65°; C14-C15-C16-O17 -176°; C15-C16-O17-H35 -179°; S2 on C10 equatorial; C15 on C14 equatorial, 3.99
- 5: O1-S2-C4-C5 -23°; O1-S2-C10-C11 50°; C13-C14-C15-C16 -60°; C14-C15-C16-O17 -61°; C15-C16-O17-H35 69°; S2 on C10 equatorial; C15 on C14 equatorial, 4.42

### CNc1cnc(C)[nH]1

- 1: C1-N2-C3-C4 1°, 0.00
- 2: C1-N2-C3-C4 -94°, 2.07
- 3: C1-N2-C3-C4 -86°, 2.13

### C[C@H](CC(N)=O)OC(=O)CC(F)(F)F

- 1: C1-C2-C3-C4 -48°; C2-C3-C4-N5 -63°; C3-C4-N5-H21 175°; C1-C2-O7-C8 -79°; C2-O7-C8-O9 -3°, 0.00
- 2: C1-C2-C3-C4 94°; C2-C3-C4-N5 80°; C3-C4-N5-H21 -9°; C1-C2-O7-C8 -163°; C2-O7-C8-O9 1°, 0.44
- 3: C1-C2-C3-C4 95°; C2-C3-C4-N5 76°; C3-C4-N5-H21 -173°; C1-C2-O7-C8 -163°; C2-O7-C8-O9 -3°; hydrogen bond N5-H···O9 2.26 Å, 1.04
- 4: C1-C2-C3-C4 95°; C2-C3-C4-N5 78°; C3-C4-N5-H21 -8°; C1-C2-O7-C8 -163°; C2-O7-C8-O9 -2°; hydrogen bond N5-H···O9 2.27 Å, 1.19
- 5: C1-C2-C3-C4 -45°; C2-C3-C4-N5 -79°; C3-C4-N5-H21 175°; C1-C2-O7-C8 -151°; C2-O7-C8-O9 0°, 2.33

### FC(F)C[SiH2][SiH3]

- 1: F1-C2-C4-Si5 62°; C2-C4-Si5-Si6 -52°, 0.00
- 2: F1-C2-C4-Si5 -177°; C2-C4-Si5-Si6 -172°, 2.17